Bonds broken and formed (calculated, isolated molecules, 298.15 K, bond dissociation enthalpies in kJ/mol, from a machine-learned potential, ±2 kJ/mol):

C#Cc1cc(C(C)=O)[nH]n1 + ClCl → CC(=O)Cl + C#Cc1cc(Cl)[nH]n1; broken C-C in C#Cc1cc(C(C)=O)[nH]n1 447.5, Cl-Cl in ClCl 242.0; formed C-Cl in CC(=O)Cl 352.4, C-Cl in C#Cc1cc(Cl)[nH]n1 419.6; ΔH 689.5 - 772.0 = -82.5 kJ/mol

CC(C)C1CC(Br)CCC1=O + BrBr → CC(C)Br + O=C1CCC(Br)CC1Br; broken C-C in CC(C)C1CC(Br)CCC1=O 331.7, Br-Br in BrBr 192.5; formed C-Br in CC(C)Br 297.8, C-Br in O=C1CCC(Br)CC1Br 256.6; ΔH 524.2 - 554.4 = -30.2 kJ/mol